## Enthalpies of homolysis, computed (gas phase, 298.15 K, from a machine-learned potential, ±2 kJ/mol)

### CC(=O)Nc1ccc(S)cc1

bond: radicals formed; enthalpy of homolysis (kJ/mol)
- S-H: CC(=O)Nc1ccc([S])cc1 + [H] (hydrogen atom); 327
- C-N: C[C]=O (acetyl radical) + [NH]c1ccc(S)cc1; 339
- C-C: [CH3] (methyl radical) + O=[C]Nc1ccc(S)cc1; 368
- C-S: CC(=O)Nc1cc[c]cc1 + [SH] (sulfanyl radical); 368
- N-H: CC(=O)[N]c1ccc(S)cc1 + [H] (hydrogen atom); 393
- C-H: [CH2]C(=O)Nc1ccc(S)cc1 + [H] (hydrogen atom); 409
- C-N: CC([NH])=O + Sc1cc[c]cc1; 460
- C-H: CC(=O)Nc1c[c]c(S)cc1 + [H] (hydrogen atom); 471
- C-H: CC(=O)Nc1[c]cc(S)cc1 + [H] (hydrogen atom); 473

### CC(=O)OC1CCCC(F)N1

- C-O: CC([O])=O + FC1CCC[CH]N1; 366
- C-C: [CH3] (methyl radical) + O=[C]OC1CCCC(F)N1; 397
- C-H: CC(=O)O[C]1CCCC(F)N1 + [H] (hydrogen atom); 398
- C-H: CC(=O)OC1CCC[C](F)N1 + [H] (hydrogen atom); 407
- C-H: [CH2]C(=O)OC1CCCC(F)N1 + [H] (hydrogen atom); 412
- C-H: CC(=O)OC1[CH]CCC(F)N1 + [H] (hydrogen atom); 413
- C-O: C[C]=O (acetyl radical) + [O]C1CCCC(F)N1; 414
- C-H: CC(=O)OC1C[CH]CC(F)N1 + [H] (hydrogen atom); 418
- N-H: CC(=O)OC1CCCC(F)[N]1 + [H] (hydrogen atom); 420
- C-H: CC(=O)OC1CC[CH]C(F)N1 + [H] (hydrogen atom); 422
- C-F: CC(=O)OC1CCC[CH]N1 + [F] (fluorine atom); 469

### N#Cc1cocc1C1CC1

- C-H: N#Cc1cocc1[C]1CC1 + [H] (hydrogen atom); 415
- C-H: N#Cc1cocc1C1[CH]C1 + [H] (hydrogen atom); 456
- C-H: N#Cc1[c]occ1C1CC1 + [H] (hydrogen atom); 505
- C-H: N#Cc1co[c]c1C1CC1 + [H] (hydrogen atom); 505
- C-C: N#Cc1[c]coc1 + [CH]1CC1; 510
- C-C: [C]#N + [c]1cocc1C1CC1; 589

### CS(=O)(=O)COc1cccc(S)c1

- C-O: [CH2]S(C)(=O)=O + [O]c1cccc(S)c1; 276
- C-S: C[S](=O)=O + [CH2]Oc1cccc(S)c1; 277
- C-S: [CH3] (methyl radical) + O=[S](=O)COc1cccc(S)c1; 303
- S-H: CS(=O)(=O)COc1cccc([S])c1 + [H] (hydrogen atom); 340
- C-S: CS(=O)(=O)COc1c[c]ccc1 + [SH] (sulfanyl radical); 368
- C-H: CS(=O)(=O)[CH]Oc1cccc(S)c1 + [H] (hydrogen atom); 406
- C-O: CS(=O)(=O)C[O] + Sc1c[c]ccc1; 427
- C-H: [CH2]S(=O)(=O)COc1cccc(S)c1 + [H] (hydrogen atom); 439
- C-H: CS(=O)(=O)COc1c[c]cc(S)c1 + [H] (hydrogen atom); 473
- C-H: CS(=O)(=O)COc1[c]c(S)ccc1 + [H] (hydrogen atom); 474
- C-H: CS(=O)(=O)COc1[c]ccc(S)c1 + [H] (hydrogen atom); 477
- C-H: CS(=O)(=O)COc1cc[c]c(S)c1 + [H] (hydrogen atom); 477

### CC(=O)c1cocc1N(C)C

- C-N: C[N]c1cocc1C(C)=O + [CH3] (methyl radical); 285
- C-C: [CH3] (methyl radical) + CN(C)c1cocc1[C]=O; 350
- C-H: [CH2]N(C)c1cocc1C(C)=O + [H] (hydrogen atom); 393
- C-H: [CH2]C(=O)c1cocc1N(C)C + [H] (hydrogen atom); 401
- C-N: CC(=O)c1[c]coc1 + C[N]C; 416
- C-C: C[C]=O (acetyl radical) + CN(C)c1[c]coc1; 434
- C-H: CC(=O)c1co[c]c1N(C)C + [H] (hydrogen atom); 490
- C-H: CC(=O)c1[c]occ1N(C)C + [H] (hydrogen atom); 495

### C#CCNS(=O)(=O)CC(=O)O

- C-S: C#CCN[S](=O)=O + [CH2]C(=O)O; 287
- N-S: C#CC[NH] + O=C(O)C[S](=O)=O; 327
- C-N: C#C[CH2] + [NH]S(=O)(=O)CC(=O)O; 332
- C-H: C#C[CH]NS(=O)(=O)CC(=O)O + [H] (hydrogen atom); 356
- C-C: C#CCNS([CH2])(=O)=O + O=[C]O; 388
- C-H: C#CCNS(=O)(=O)[CH]C(=O)O + [H] (hydrogen atom); 412
- N-H: C#CC[N]S(=O)(=O)CC(=O)O + [H] (hydrogen atom); 444
- C-O: C#CCNS(=O)(=O)C[C]=O + [OH] (hydroxyl radical); 459
- O-H: C#CCNS(=O)(=O)CC([O])=O + [H] (hydrogen atom); 468
- C-C: [C]#C + [CH2]NS(=O)(=O)CC(=O)O; 497
- C-H: [C]#CCNS(=O)(=O)CC(=O)O + [H] (hydrogen atom); 559